Effects of one substituent (computed, isolated molecules, 298.15 K, ±0.5 kcal/mol):

Bond dissociation enthalpy:

substituent          molecule              product                       bond dissociation enthalpy (kcal/mol)
acetoxy              CC(=O)OCC(O)CBr       CC(=O)OC[CH]O + [CH2]Br       83.2
dimethoxyphosphoryl  COP(=O)(CC(O)CBr)OC   COP(=O)(C[CH]O)OC + [CH2]Br   84.7
nitro                O=[N+]([O-])CC(O)CBr  O=[N+]([O-])C[CH]O + [CH2]Br  84.9
aminomethyl          NCCC(O)CBr            NCC[CH]O + [CH2]Br            85.8
trifluoromethyl      OC(CBr)CC(F)(F)F      O[CH]CC(F)(F)F + [CH2]Br      86.6
methoxy              COCC(O)CBr            COC[CH]O + [CH2]Br            87.0
vinyl                C=CCC(O)CBr           C=CC[CH]O + [CH2]Br           87.0
hydroxy              OCC(O)CBr             O[CH]CO + [CH2]Br             87.3
isopropyl            CC(C)CC(O)CBr         CC(C)C[CH]O + [CH2]Br         87.3
cyclopropyl          OC(CBr)CC1CC1         O[CH]CC1CC1 + [CH2]Br         87.6
H                    CC(O)CBr              C[CH]O + [CH2]Br              88.0
ethyl                CCCC(O)CBr            CCC[CH]O + [CH2]Br            88.5

substituent      molecule             product                      bond dissociation enthalpy (kcal/mol)
tert-butyl       CC(=O)C(C)CC(C)(C)C  CC(=O)[CH]CC(C)(C)C + [CH3]  79.0
H                CC(=O)C(C)C          C[CH]C(C)=O + [CH3]          79.9
carbamoyl        CC(=O)C(C)CC(N)=O    CC(=O)[CH]CC(N)=O + [CH3]    80.4
methyl           CCC(C)C(C)=O         CC[CH]C(C)=O + [CH3]         80.8
phenyl           CC(=O)C(C)Cc1ccccc1  CC(=O)[CH]Cc1ccccc1 + [CH3]  81.5
aminomethyl      CC(=O)C(C)CCN        CC(=O)[CH]CCN + [CH3]        81.9
chloro           CC(=O)C(C)CCl        CC(=O)[CH]CCl + [CH3]        82.3
hydroxy          CC(=O)C(C)CO         CC(=O)[CH]CO + [CH3]         82.5
formyl           CC(=O)C(C)CC=O       CC(=O)[CH]CC=O + [CH3]       82.6
carboxy          CC(=O)C(C)CC(=O)O    CC(=O)[CH]CC(=O)O + [CH3]    82.8
methoxycarbonyl  COC(=O)CC(C)C(C)=O   COC(=O)C[CH]C(C)=O + [CH3]   82.8
acetamido        CC(=O)NCC(C)C(C)=O   CC(=O)[CH]CNC(C)=O + [CH3]   83.2

Deprotonation enthalpy:

substituent      molecule                   product                       deprotonation enthalpy (kcal/mol)
nitro            C=CCCC(C)[N+](=O)[O-]      C=CCC[C-](C)[N+](=O)[O-]      354.9
azidocarbonyl    C=CCCC(C)C(=O)N=[N+]=[N-]  C=CCC[C-](C)C(=O)N=[N+]=[N-]  356.4
formyl           C=CCCC(C)C=O               C=CCC[C-](C)C=O               362.7
carboxy          C=CCCC(C)C(=O)O            C=CCC[C-](C)C(=O)O            367.2
acetyl           C=CCCC(C)C(C)=O            C=CCC[C-](C)C(C)=O            367.5
methylsulfonyl   C=CCCC(C)S(C)(=O)=O        C=CCC[C-](C)S(C)(=O)=O        368.6
methoxycarbonyl  C=CCCC(C)C(=O)OC           C=CCC[C-](C)C(=O)OC           371.2
carbamoyl        C=CCCC(C)C(N)=O            C=CCC[C-](C)C(N)=O            374.7
cyano            C=CCCC(C)C#N               C=CCC[C-](C)C#N               375.4